Distorted molecules: computed positions (Å) and forces (eV/Å, ±0.009); atoms in the order of the SMILES, hydrogens last

## C(=C/c1ccco1)/c1cccc([C@@H]2CO2)c1

Energy above the relaxed shape: 6.940 eV

Positions:
C1 0.687 -1.169 2.028
C2 1.147 -0.088 2.620
C3 1.502 1.197 2.151
C4 1.491 1.607 0.792
C5 1.766 3.106 0.947
C6 1.950 3.283 2.467
O7 1.703 2.181 2.831
C8 0.140 -1.426 0.670
C9 0.608 -2.447 -0.266
C10 0.217 -2.712 -1.463
C11 -0.603 -1.656 -2.038
C12 -1.092 -0.739 -1.224
C13 -2.059 0.277 -1.987
C14 -3.365 -0.174 -2.588
O15 -2.086 0.319 -3.319
C16 -0.563 -0.462 0.043
H17 0.686 -2.211 2.504
H18 1.470 -0.279 3.646
H19 1.480 0.990 -0.158
H20 2.127 3.783 0.157
H21 2.048 4.098 2.805
H22 1.369 -3.317 0.317
H23 0.563 -3.574 -2.036
H24 -1.029 -1.862 -3.098
H25 -2.046 1.304 -1.313
H26 -4.216 0.514 -2.567
H27 -3.481 -1.205 -2.591
H28 -0.952 0.352 0.514

Forces:
C1 -0.936 -4.320 -1.383
C2 1.185 -0.285 2.832
C3 -2.050 -3.977 -8.534
C4 1.389 3.242 0.165
C5 1.204 -1.943 1.572
C6 -0.914 -3.995 -16.376
O7 -0.470 -3.344 13.090
C8 2.318 0.735 -1.651
C9 3.811 -3.130 8.816
C10 -1.471 1.249 -4.660
C11 0.001 -5.076 -2.772
C12 -1.574 3.934 -2.098
C13 0.101 1.296 5.477
C14 2.503 2.681 0.565
O15 -1.681 -0.506 -1.150
C16 -1.875 -1.695 -1.411
H17 0.280 1.924 0.301
H18 -0.148 0.153 -0.022
H19 -0.173 1.083 1.583
H20 -0.659 -0.339 0.491
H21 1.366 10.260 6.267
H22 -2.137 2.509 -1.732
H23 -0.115 0.439 0.191
H24 0.784 0.844 1.908
H25 -0.191 -2.071 -2.074
H26 0.536 -0.344 -0.384
H27 -0.344 -1.580 -0.501
H28 -0.738 2.258 1.492

## O=C(O)N(F)[N+](=O)[O-]

Energy above the relaxed shape: 0.166 eV

Positions:
O1 2.199 -0.044 -0.268
C2 1.197 0.160 0.236
O3 0.925 0.421 1.496
N4 0.012 0.387 -0.673
F5 0.309 -0.082 -1.906
N6 -1.236 -0.320 -0.229
O7 -1.587 -0.029 0.883
O8 -1.756 -1.024 -1.073
H9 -0.042 0.535 1.634

Forces:
O1 3.932 -0.987 -1.296
C2 -3.813 1.178 0.773
O3 -0.312 -0.058 0.250
N4 -0.778 0.068 0.884
F5 0.094 -0.156 0.030
N6 0.591 -0.767 -2.488
O7 -0.498 0.045 0.658
O8 0.260 0.797 1.388
H9 0.523 -0.120 -0.198